## Computed binding of pairs of molecules (isolated molecules, best geometry found, against the relaxed molecules far apart, ±0.1 kcal/mol)

| pair | binding energy (kcal/mol) | closest contact |
| --- | --- | --- |
| CS with CC#N | 3.8 | H···N 2.60 Å |
| CCO with CCl | 4.0 | H···H 2.37 Å |
| O=C(O)N[SiH3] with Clc1ccccc1 | 4.8 | H···C 2.61 Å |
| CCC(=S)OC with CC(C)=O | 5.2 | H···O 2.52 Å |
| OC1CC1 with C1CO1 | 6.6 | H···O 1.90 Å |
| CBCC(N)=O with ClC(Cl)Cl | 8.5 | O···H 2.02 Å |